**Reaction enthalpies from bond strengths (calculated, gas phase, 298.15 K, bond dissociation enthalpies in kcal/mol, from a machine-learned potential, ±0.5 kcal/mol)**

CC(C)(C)C1CCCN1 + ClCl -> CC(C)(C)Cl + ClC1CCCN1; broken C-C in CC(C)(C)C1CCCN1 78.7, Cl-Cl in ClCl 57.8; formed C-Cl in CC(C)(C)Cl 85.4, C-Cl in ClC1CCCN1 82.8; ΔH 136.5 - 168.2 = -31.7 kcal/mol

CC(C)(C)C1CNCO1 + CCl -> C + CC(C)(C)C1CNC(Cl)O1; broken H-C in CC(C)(C)C1CNCO1 93.9, C-Cl in CCl 83.6; formed H-C in C 104.7, C-Cl in CC(C)(C)C1CNC(Cl)O1 82.9; ΔH 177.5 - 187.6 = -10.1 kcal/mol